Computed bonds broken and formed (gas phase, 298.15 K, bond dissociation enthalpies in kJ/mol, ±2 kJ/mol):

CC(=O)Oc1cc(C(F)F)no1 + ClCl → Cl + O=C(CCl)Oc1cc(C(F)F)no1
Broken: H-C in CC(=O)Oc1cc(C(F)F)no1 411.4, Cl-Cl in ClCl 242.0
Formed: H-Cl in Cl 431.1, C-Cl in O=C(CCl)Oc1cc(C(F)F)no1 312.1
ΔH = 653.4 - 743.2 = -89.8 kJ/mol

O=CC1CC(C(F)(F)F)CO1 + C → CC(F)(F)F + O=CC1CCCO1
Broken: C-C in O=CC1CC(C(F)(F)F)CO1 409.2, C-H in C 438.0
Formed: C-C in CC(F)(F)F 430.4, C-H in O=CC1CCCO1 412.8
ΔH = 847.2 - 843.2 = 4.0 kJ/mol